Electron affinities of radicals (computed, isolated molecules, 298.15 K, from a machine-learned potential, ±0.02 eV)

radical: anion; electron affinity (eV)
NCc1cnccc1[S]: NCc1cnccc1[S-]; 3.075
N#C[CH][SiH2]CCO: N#C[CH-][SiH2]CCO; 2.373
C=C=C[CH]C(=O)OC: C=C=C[CH-]C(=O)OC; 1.721
O=C[CH]C#CCCO: O=C[CH-]C#CCCO; 2.361
[O]CCC#CCC=O: O=CCC#CCC[O-]; 2.213